Computed bond strengths of CC(Br)CCN(C)C (gas phase, 298.15 K, ±0.02 eV):

bond: radicals formed, bond dissociation enthalpy (eV)
C-C: [CH3] + CN(C)CC[CH]Br, 3.912
C-Br: C[CH]CCN(C)C + [Br], 3.134
C-C: C[CH]Br + [CH2]CN(C)C, 3.887
C-C: [CH2]C(C)Br + [CH2]N(C)C, 3.465
C-N: [CH2]CC(C)Br + C[N]C, 3.476
C-N: C[N]CCC(C)Br + [CH3], 3.362
C-H: [CH2]C(Br)CCN(C)C + [H], 4.321
C-H: C[C](Br)CCN(C)C + [H], 4.226
C-H: CC(Br)[CH]CN(C)C + [H], 4.167
C-H: CC(Br)C[CH]N(C)C + [H], 3.988
C-H: [CH2]N(C)CCC(C)Br + [H], 4.041